**Reaction energies, computed (isolated molecules, 298.15 K, machine-learned potential, ±0.6 kcal/mol)**

{"reaction": "acetylene (C#C) + CC1(C)CCCCC1 ⇌ C#CC1(C)CCCCC1 + methane (C)", "reaction_enthalpy_kcal_per_mol": -8.0}